Computed bonds broken and formed (isolated molecules, 298.15 K, bond dissociation enthalpies in kJ/mol, from a machine-learned potential, ±2 kJ/mol):

C=CC(CO)CO + hydrogen chloride, Cl → C=CC(Cl)CO + methanol, CO; broken C-C in C=CC(CO)CO 309.4, Cl-H in hydrogen chloride, Cl 431.1; formed C-Cl in C=CC(Cl)CO 305.2, C-H in methanol, CO 401.6; ΔH 740.5 - 706.8 = 33.7 kJ/mol

COc1csc(SC)n1 + hydrogen chloride, Cl → chloromethane, CCl + CSc1nc(O)cs1; broken C-O in COc1csc(SC)n1 239.7, Cl-H in hydrogen chloride, Cl 431.1; formed C-Cl in chloromethane, CCl 349.7, O-H in CSc1nc(O)cs1 338.5; ΔH 670.8 - 688.2 = -17.4 kJ/mol